Computed positions (Å) and forces (kJ/mol/Å, ±0.9), distorted molecules. Atoms in the order of the SMILES, hydrogens last

**C#C[C@H](NS)C(=O)O**

Energy above the relaxed shape: 103.5 kJ/mol

13
positions, forces
C -0.181 0.585 -2.682 161.4 -38.1 539.0
C 0.151 0.516 -1.443 -226.1 61.3 -837.1
C 0.416 0.296 -0.093 -132.7 350.8 344.3
N 1.328 -0.686 0.094 234.8 -431.5 73.8
S 1.989 -0.926 1.691 83.1 71.7 -148.6
C -0.935 0.068 0.697 182.8 -250.6 -31.3
O -1.265 -1.034 1.126 3.1 195.9 -59.8
O -1.515 1.217 0.829 -447.5 24.7 174.9
H -0.334 0.630 -3.745 0.2 6.7 44.0
H 0.848 1.280 0.380 -72.0 -150.9 -76.9
H 0.999 -1.616 -0.263 44.2 125.8 35.4
H 0.940 -1.320 2.342 -120.9 -39.9 62.4
H -2.468 1.017 1.263 289.8 74.0 -120.0

**C(=C\[C@H]1CO1)/C1CC1**

Energy above the relaxed shape: 116.7 kJ/mol

18
positions, forces
C -0.574 0.064 0.471 -409.0 411.2 802.7
C 0.635 -0.209 0.332 486.7 -197.8 -255.2
C 1.790 0.004 1.216 -15.0 14.9 15.8
C 2.991 -0.829 1.116 -4.4 -0.7 -6.2
O 2.986 0.494 0.582 -11.2 -5.2 2.5
C -1.807 0.014 -0.186 -130.8 -63.7 -230.4
C -2.142 1.108 -1.174 16.6 -1.9 -4.1
C -1.703 -0.245 -1.658 -63.1 -4.7 -53.8
H -0.763 0.623 1.632 42.5 -133.7 -276.3
H 0.843 -0.678 -0.623 71.1 -20.7 -18.6
H 1.579 0.475 2.170 -5.0 2.1 0.9
H 3.617 -0.970 1.988 -1.5 0.4 1.9
H 3.019 -1.620 0.376 -0.7 1.3 -0.3
H -2.663 -0.422 0.312 22.7 -0.1 18.5
H -1.431 1.916 -1.260 -0.6 2.3 0.8
H -3.178 1.386 -1.292 0.8 -4.4 6.1
H -0.719 -0.319 -2.093 1.6 -3.3 5.6
H -2.446 -0.888 -2.105 -0.8 4.2 -10.0

**CS(=O)(=O)CSC(=O)Cc1ccc(Cl)cc1**

Energy above the relaxed shape: 57.3 kJ/mol

27
positions, forces
C -1.816 1.167 0.424 -75.1 54.0 -19.4
S -2.055 2.365 -0.879 122.4 -86.1 -96.5
O -3.445 2.614 -1.073 -46.7 26.9 35.5
O -1.097 3.420 -0.722 -33.2 10.5 31.3
C -1.570 1.464 -2.379 26.2 -29.9 69.0
S 0.167 0.925 -2.375 -85.4 -11.4 11.3
C -0.129 -0.737 -1.801 67.9 -99.5 27.3
O -1.210 -1.251 -1.633 23.3 42.8 -15.3
C 1.194 -1.464 -1.412 -110.9 -49.8 -4.1
C 1.347 -1.254 0.092 151.0 139.3 -256.6
C 0.706 -2.046 0.956 -202.0 -144.2 323.9
C 0.753 -1.776 2.373 -126.2 -226.1 -179.9
C 1.521 -0.757 2.811 -24.2 -51.4 154.0
Cl 1.662 -0.454 4.488 -1.7 12.4 64.8
C 2.231 -0.016 1.954 243.4 356.3 -269.1
C 2.142 -0.183 0.536 -91.8 -138.3 302.2
H -2.391 0.277 0.199 -12.0 -1.8 -5.2
H -2.215 1.676 1.301 13.2 -13.4 9.2
H -0.775 0.931 0.527 48.7 5.9 7.5
H -2.223 0.591 -2.457 17.4 5.2 -9.2
H -1.741 2.151 -3.189 -3.9 28.8 -27.0
H 2.006 -1.008 -1.952 38.1 5.6 -14.8
H 1.113 -2.558 -1.686 -1.8 121.3 30.7
H 0.024 -2.867 0.648 72.9 64.2 -2.0
H 0.204 -2.447 3.053 34.6 56.6 -33.9
H 2.874 0.852 2.335 -98.4 -143.7 -48.0
H 2.681 0.455 -0.094 54.8 65.7 -85.8

**C=C(C)COC(=O)/C=C\S(C)(=O)=O**

Energy above the relaxed shape: 186.3 kJ/mol

25
positions, forces
C 0.665 -1.151 -3.889 2.9 4.4 0.1
C 0.197 -1.018 -2.648 7.8 -9.9 11.3
C -0.559 -2.090 -1.925 -0.8 3.0 -1.5
C 0.371 0.272 -1.915 -31.5 35.4 -25.3
O 1.052 -0.021 -0.670 103.3 -487.8 -335.0
C 1.045 0.701 0.291 -547.6 1197.3 -95.5
O 0.473 2.015 0.101 278.9 -586.2 142.1
C 1.557 0.471 1.551 169.6 -162.0 230.9
C 0.844 0.196 2.639 -13.4 -0.1 20.7
S -0.924 0.187 2.634 -9.6 4.4 -12.7
C -1.351 1.875 2.905 4.3 2.2 0.6
O -1.332 -0.581 3.771 2.1 -4.5 4.1
O -1.363 -0.175 1.317 0.0 -11.9 1.4
H 0.507 -2.058 -4.454 -2.9 0.7 -0.4
H 1.213 -0.352 -4.371 1.0 0.0 -0.1
H -0.706 -2.959 -2.560 0.2 -1.0 -0.2
H -1.530 -1.719 -1.597 -0.9 -0.4 0.3
H -0.022 -2.395 -1.028 0.1 -1.9 1.9
H -0.591 0.718 -1.663 12.1 4.0 15.3
H 0.961 0.992 -2.479 3.3 -0.5 17.4
H 2.638 0.402 1.576 12.9 -0.2 27.1
H 1.292 -0.089 3.581 2.8 22.8 2.6
H -0.943 2.194 3.860 -0.6 -1.3 1.1
H -2.439 1.905 2.928 0.8 -3.4 0.6
H -0.959 2.463 2.079 5.3 -3.1 -6.7